Calculated vibrations of CN(C)CC(C)(C)[C@H]1[C@@H]([N+](=O)[O-])CCN1/C=N/O, C11H22N4O3 (gas phase, harmonic)

Vibrational wavenumbers, cm⁻¹: 37, 46, 57, 76, 88, 120, 130, 145, 168, 192, 198, 226, 241, 251, 257, 286, 290, 302, 310, 312, 348, 366, 369, 391, 414, 432, 453, 456, 494, 526, 567, 598, 730, 738, 780, 806, 859, 861, 878, 912, 929, 933, 960, 963, 978, 1004, 1020, 1028, 1033, 1068, 1075, 1088, 1123, 1142, 1159, 1181, 1190, 1213, 1225, 1249, 1262, 1277, 1288, 1294, 1305, 1310, 1329, 1354, 1368, 1374, 1381, 1389, 1397, 1406, 1411, 1423, 1446, 1472, 1476, 1494, 1498, 1501, 1504, 1506, 1513, 1516, 1519, 1523, 1535, 1539, 1607, 1691, 2946, 2951, 2975, 3032, 3036, 3036, 3060, 3082, 3084, 3086, 3089, 3099, 3101, 3107, 3111, 3128, 3137, 3147, 3148, 3156, 3165, 3859
Zero-point energy: 9.405 eV
Entropy at 298.15 K (vibrations below 60 cm^-1 counted as 60): 586.9 J/(mol K)
Rotational constants (GHz): 0.505, 0.329, 0.252